**Bond strengths (calculated, gas phase, 298.15 K, machine-learned potential, ±2 kJ/mol)**

Cc1csc(C(C)C)n1

| bond | radicals formed | bond dissociation enthalpy (kJ/mol) |
| --- | --- | --- |
| C-C | methyl radical ([CH3]) + CC(C)c1n[c]cs1 | 446.0 |
| C-C | Cc1cs[c]n1 + isopropyl radical (C[CH]C) | 428.2 |
| C-C | C[CH]c1nc(C)cs1 + methyl radical ([CH3]) | 314.2 |
| C-H | [CH2]c1csc(C(C)C)n1 + hydrogen atom ([H]) | 378.4 |
| C-H | Cc1[c]sc(C(C)C)n1 + hydrogen atom ([H]) | 495.2 |
| C-H | C[C](C)c1nc(C)cs1 + hydrogen atom ([H]) | 347.0 |
| C-H | [CH2]C(C)c1nc(C)cs1 + hydrogen atom ([H]) | 426.2 |

SC1CC=CCC1

| bond | radicals formed | bond dissociation enthalpy (kJ/mol) |
| --- | --- | --- |
| C-S | sulfanyl radical ([SH]) + [CH]1CC=CCC1 | 312.5 |
| S-H | [S]C1CC=CCC1 + hydrogen atom ([H]) | 366.2 |
| C-H | S[C]1CC=CCC1 + hydrogen atom ([H]) | 390.7 |
| C-H | SC1[CH]C=CCC1 + hydrogen atom ([H]) | 350.1 |
| C-H | SC1C[C]=CCC1 + hydrogen atom ([H]) | 457.7 |
| C-H | SC1CC=[C]CC1 + hydrogen atom ([H]) | 459.0 |
| C-H | SC1C[CH]C=CC1 + hydrogen atom ([H]) | 351.2 |
| C-H | SC1[CH]CC=CC1 + hydrogen atom ([H]) | 409.7 |

CC(=O)CC=CN(C)C

| bond | radicals formed | bond dissociation enthalpy (kJ/mol) |
| --- | --- | --- |
| C-C | methyl radical ([CH3]) + CN(C)C=CC[C]=O | 351.6 |
| C-C | acetyl radical (C[C]=O) + [CH2]C=CN(C)C | 281.0 |
| C-C | [CH2]C(C)=O + [CH]=CN(C)C | 400.8 |
| C-N | [CH]=CCC(C)=O + C[N]C | 400.1 |
| C-N | C[N]C=CCC(C)=O + methyl radical ([CH3]) | 278.0 |
| C-H | [CH2]C(=O)CC=CN(C)C + hydrogen atom ([H]) | 401.8 |
| C-H | CC(=O)[CH]C=CN(C)C + hydrogen atom ([H]) | 315.2 |
| C-H | CC(=O)C[C]=CN(C)C + hydrogen atom ([H]) | 460.8 |
| C-H | CC(=O)CC=[C]N(C)C + hydrogen atom ([H]) | 444.7 |
| C-H | [CH2]N(C)C=CCC(C)=O + hydrogen atom ([H]) | 380.7 |

C=CNC(C=C)CCO

| bond | radicals formed | bond dissociation enthalpy (kJ/mol) |
| --- | --- | --- |
| C-N | vinyl radical ([CH]=C) + C=CC([NH])CCO | 414.7 |
| C-N | C=C[NH] + C=C[CH]CCO | 247.3 |
| C-C | C=CN[CH]CCO + vinyl radical ([CH]=C) | 382.1 |
| C-C | C=C[CH]NC=C + [CH2]CO | 288.2 |
| C-C | [CH2]C(C=C)NC=C + [CH2]O | 371.0 |
| C-O | [CH2]CC(C=C)NC=C + hydroxyl radical ([OH]) | 395.5 |
| C-H | [CH]=CNC(C=C)CCO + hydrogen atom ([H]) | 472.3 |
| C-H | C=[C]NC(C=C)CCO + hydrogen atom ([H]) | 448.5 |
| N-H | C=C[N]C(C=C)CCO + hydrogen atom ([H]) | 353.8 |
| C-H | C=CN[C](C=C)CCO + hydrogen atom ([H]) | 330.9 |
| C-H | C=[C]C(CCO)NC=C + hydrogen atom ([H]) | 451.9 |
| C-H | [CH]=CC(CCO)NC=C + hydrogen atom ([H]) | 465.4 |
| C-H | C=CNC([CH]CO)C=C + hydrogen atom ([H]) | 423.4 |
| C-H | C=CNC(C=C)C[CH]O + hydrogen atom ([H]) | 391.3 |
| O-H | C=CNC(C=C)CC[O] + hydrogen atom ([H]) | 437.8 |

N#CC(S)CC=O

| bond | radicals formed | bond dissociation enthalpy (kJ/mol) |
| --- | --- | --- |
| C-C | [C]#N + O=CC[CH]S | 460.4 |
| C-S | N#C[CH]CC=O + sulfanyl radical ([SH]) | 267.0 |
| C-C | N#C[CH]S + [CH2]C=O | 284.3 |
| C-C | [CH2]C(S)C#N + formyl radical ([CH]=O) | 351.8 |
| C-H | N#C[C](S)CC=O + hydrogen atom ([H]) | 361.5 |
| S-H | N#CC([S])CC=O + hydrogen atom ([H]) | 371.2 |
| C-H | N#CC(S)[CH]C=O + hydrogen atom ([H]) | 385.0 |
| C-H | N#CC(S)C[C]=O + hydrogen atom ([H]) | 379.7 |

O=C1CNC(=O)N1

| bond | radicals formed | bond dissociation enthalpy (kJ/mol) |
| --- | --- | --- |
| C-H | O=C1[CH]NC(=O)N1 + hydrogen atom ([H]) | 355.3 |
| N-H | O=C1C[N]C(=O)N1 + hydrogen atom ([H]) | 446.5 |
| N-H | O=C1CNC(=O)[N]1 + hydrogen atom ([H]) | 500.7 |

CC(C)(C)c1cnsc1

| bond | radicals formed | bond dissociation enthalpy (kJ/mol) |
| --- | --- | --- |
| C-C | methyl radical ([CH3]) + C[C](C)c1cnsc1 | 323.6 |
| C-C | tert-butyl radical (C[C](C)C) + [c]1cnsc1 | 432.7 |
| C-H | [CH2]C(C)(C)c1cnsc1 + hydrogen atom ([H]) | 429.0 |
| C-H | CC(C)(C)c1[c]nsc1 + hydrogen atom ([H]) | 458.6 |
| C-H | CC(C)(C)c1[c]snc1 + hydrogen atom ([H]) | 487.3 |

N#CCOC=CCCl

| bond | radicals formed | bond dissociation enthalpy (kJ/mol) |
| --- | --- | --- |
| C-C | [C]#N + [CH2]OC=CCCl | 476.3 |
| C-O | [CH2]C#N + [O]C=CCCl | 216.9 |
| C-O | N#CC[O] + [CH]=CCCl | 426.7 |
| C-C | [CH]=COCC#N + [CH2]Cl | 418.6 |
| C-Cl | [CH2]C=COCC#N + chlorine atom ([Cl]) | 290.2 |
| C-H | N#C[CH]OC=CCCl + hydrogen atom ([H]) | 373.3 |
| C-H | N#CCO[C]=CCCl + hydrogen atom ([H]) | 467.2 |
| C-H | N#CCOC=[C]CCl + hydrogen atom ([H]) | 462.2 |
| C-H | N#CCOC=C[CH]Cl + hydrogen atom ([H]) | 355.3 |